Calculated conformers (isolated molecules, atoms numbered as in the SMILES, hydrogens last, ±0.1 kcal/mol)

CN(C)C/C=C/c1cccc(C(=O)O)c1:

conformer	shape	relative energy (kcal/mol)
1	C1-N2-C4-C5 171°; N2-C4-C5-C6 126°; C5-C6-C7-C8 -12°; C10-C11-C12-O13 -179°; C11-C12-O14-H29 180°	0.00
2	C1-N2-C4-C5 170°; N2-C4-C5-C6 125°; C5-C6-C7-C8 3°; C10-C11-C12-O13 179°; C11-C12-O14-H29 180°	0.00
3	C1-N2-C4-C5 170°; N2-C4-C5-C6 126°; C5-C6-C7-C8 174°; C10-C11-C12-O13 1°; C11-C12-O14-H29 180°	0.07
4	C1-N2-C4-C5 171°; N2-C4-C5-C6 125°; C5-C6-C7-C8 -12°; C10-C11-C12-O13 1°; C11-C12-O14-H29 -180°	0.08
5	C1-N2-C4-C5 68°; N2-C4-C5-C6 -126°; C5-C6-C7-C8 -4°; C10-C11-C12-O13 0°; C11-C12-O14-H29 -180°	0.08

CN(C)C/C=C\c1cccc(C(=O)O)c1:

conformer	shape	relative energy (kcal/mol)
1	C1-N2-C4-C5 -177°; N2-C4-C5-C6 92°; C5-C6-C7-C8 -35°; C10-C11-C12-O13 1°; C11-C12-O14-H29 180°	0.00
2	C1-N2-C4-C5 -170°; N2-C4-C5-C6 -142°; C5-C6-C7-C8 -38°; C10-C11-C12-O13 0°; C11-C12-O14-H29 180°	0.42
3	C1-N2-C4-C5 169°; N2-C4-C5-C6 130°; C5-C6-C7-C8 134°; C10-C11-C12-O13 -179°; C11-C12-O14-H29 -180°	0.76
4	C1-N2-C4-C5 -69°; N2-C4-C5-C6 130°; C5-C6-C7-C8 134°; C10-C11-C12-O13 1°; C11-C12-O14-H29 -180°	0.86
5	C1-N2-C4-C5 -168°; N2-C4-C5-C6 -132°; C5-C6-C7-C8 49°; C10-C11-C12-O13 179°; C11-C12-O14-H29 180°	1.25

CN(C)C/C=C/c1cccc(C(C)(C)C)c1:

conformer	shape	relative energy (kcal/mol)
1	C1-N2-C4-C5 -67°; N2-C4-C5-C6 125°; C5-C6-C7-C8 169°; C10-C11-C12-C13 59°	0.00
2	C1-N2-C4-C5 -68°; N2-C4-C5-C6 125°; C5-C6-C7-C8 -172°; C10-C11-C12-C13 -179°	0.02
3	C1-N2-C4-C5 -66°; N2-C4-C5-C6 125°; C5-C6-C7-C8 -11°; C10-C11-C12-C13 1°	0.03
4	C1-N2-C4-C5 -68°; N2-C4-C5-C6 126°; C5-C6-C7-C8 -168°; C10-C11-C12-C13 122°	0.13
5	C1-N2-C4-C5 -172°; N2-C4-C5-C6 -125°; C5-C6-C7-C8 -9°; C10-C11-C12-C13 178°	0.15